Conformers, computed (gas phase, atoms numbered as in the SMILES, hydrogens last, ±0.004 eV)

CC[C@@H]1NCO[C@@H]2CC[C@@](C)(N)[C@]12C(=O)Nc1nnc[nH]1

conformer: shape, relative energy (eV)
1: C1-C2-C3-N4 -57°; C9-C10-N12-H39 -56°; C10-C13-C14-O15 -44°; C13-C14-N16-C17 177°; C14-N16-C17-N18 -175°; C2 on C3 axial; C8 on C7 axial; C10 on C13 equatorial; C14 on C13 axial; hydrogen bond N16-H···O6 2.04 Å; hydrogen bond N21-H···O15 2.05 Å, 0.000
2: C1-C2-C3-N4 -76°; C9-C10-N12-H39 -172°; C10-C13-C14-O15 -33°; C13-C14-N16-C17 175°; C14-N16-C17-N18 -176°; hydrogen bond N16-H···O6 2.15 Å; hydrogen bond N21-H···O15 2.06 Å, 0.071
3: C1-C2-C3-N4 -58°; C9-C10-N12-H39 175°; C10-C13-C14-O15 -47°; C13-C14-N16-C17 177°; C14-N16-C17-N18 -174°; C2 on C3 axial; C8 on C7 axial; C10 on C13 equatorial; C14 on C13 axial; hydrogen bond N16-H···O6 2.05 Å; hydrogen bond N21-H···O15 2.05 Å, 0.080
4: C1-C2-C3-N4 -62°; C9-C10-N12-H39 -53°; C10-C13-C14-O15 170°; C13-C14-N16-C17 179°; C14-N16-C17-N18 179°; hydrogen bond N16-H···N12 1.75 Å; hydrogen bond N21-H···O15 2.03 Å, 0.174

CC[C@@H]1NCO[C@@H]2CC[C@](C)(N)[C@@]12C(=O)Nc1nnc[nH]1

1: C1-C2-C3-N4 -67°; C9-C10-N12-H39 71°; C10-C13-C14-O15 -18°; C13-C14-N16-C17 179°; C14-N16-C17-N18 179°; C2 on C3 equatorial; C8 on C7 equatorial; C10 on C13 equatorial; C14 on C13 axial; hydrogen bond N12-H···O15 2.08 Å; hydrogen bond N16-H···N4 1.84 Å; hydrogen bond N21-H···O15 2.05 Å, 0.000
2: C1-C2-C3-N4 -68°; C9-C10-N12-H39 -80°; C10-C13-C14-O15 51°; C13-C14-N16-C17 -177°; C14-N16-C17-N18 177°; C2 on C3 equatorial; C8 on C7 equatorial; C10 on C13 equatorial; C14 on C13 axial; hydrogen bond N12-H···O15 1.99 Å; hydrogen bond N16-H···O6 1.83 Å; hydrogen bond N21-H···O15 2.05 Å, 0.005
3: C1-C2-C3-N4 -62°; C9-C10-N12-H39 -65°; C10-C13-C14-O15 -18°; C13-C14-N16-C17 179°; C14-N16-C17-N18 179°; C2 on C3 equatorial; C8 on C7 equatorial; C10 on C13 equatorial; C14 on C13 axial; hydrogen bond N12-H···O15 2.07 Å; hydrogen bond N16-H···N4 1.85 Å; hydrogen bond N21-H···O15 2.05 Å, 0.047
4: C1-C2-C3-N4 -148°; C9-C10-N12-H39 -64°; C10-C13-C14-O15 47°; C13-C14-N16-C17 -177°; C14-N16-C17-N18 179°; C2 on C3 equatorial; C8 on C7 equatorial; C10 on C13 equatorial; C14 on C13 axial; hydrogen bond N12-H···O15 1.98 Å; hydrogen bond N16-H···O6 1.81 Å; hydrogen bond N21-H···O15 2.05 Å, 0.093
5: C1-C2-C3-N4 -180°; C9-C10-N12-H39 48°; C10-C13-C14-O15 -173°; C13-C14-N16-C17 179°; C14-N16-C17-N18 -176°; C2 on C3 equatorial; C8 on C7 equatorial; C10 on C13 equatorial; C14 on C13 axial; hydrogen bond N4-H···O15 2.17 Å; hydrogen bond N16-H···N12 1.78 Å; hydrogen bond N21-H···O15 2.04 Å, 0.159